Calculated bond dissociation enthalpies of CN(C)c1ccc(Cl)nn1 (gas phase, 298.15 K, ±2 kJ/mol):

bond: radicals formed | bond dissociation enthalpy (kJ/mol)
C-N: methyl radical, [CH3] + C[N]c1ccc(Cl)nn1 | 314
C-N: C[N]C + Clc1cc[c]nn1 | 411
C-Cl: CN(C)c1cc[c]nn1 + chlorine atom, [Cl] | 392
C-H: [CH2]N(C)c1ccc(Cl)nn1 + hydrogen atom, [H] | 380
C-H: CN(C)c1[c]cc(Cl)nn1 + hydrogen atom, [H] | 457
C-H: CN(C)c1c[c]c(Cl)nn1 + hydrogen atom, [H] | 470